Geometry and vibrations, computed (gas phase, Å, at the energy minimum)

**CC(C)C(=O)C(=O)C(F)(F)F, C6H7F3O2**

18
CC(C)C(=O)C(=O)C(F)(F)F
C 1.23 -0.59 -1.92
F -2.95 1.08 2.35
H 2.20 0.17 0.56
C -2.21 1.39 1.30
O -0.42 1.43 -0.89
H 0.48 -0.59 -2.71
H 0.02 -1.68 -0.49
C 1.63 -0.75 0.57
H 1.78 0.35 -1.98
C -0.38 0.38 -0.29
H 2.32 -1.58 0.42
C -1.39 0.16 0.85
H 1.17 -0.87 1.55
C 0.58 -0.74 -0.55
O -1.57 -0.91 1.36
F -1.39 2.38 1.64
H 1.92 -1.41 -2.09
F -3.01 1.81 0.33

Frequencies (harmonic, cm-1): 24, 50, 78, 129, 182, 208, 214, 228, 271, 294, 311, 388, 395, 479, 510, 570, 617, 692, 756, 809, 854, 931, 943, 984, 1109, 1137, 1167, 1214, 1218, 1247, 1323, 1345, 1391, 1410, 1427, 1494, 1497, 1512, 1519, 1770, 1800, 3042, 3050, 3062, 3123, 3130, 3132, 3133
Zero-point energy: 80.3 kcal/mol
Entropy at 298.15 K (vibrations below 60 cm^-1 counted as 60): 443.4 J/(mol K)
Rotational constants (GHz): 2.096, 0.690, 0.620

**CC(C)C(=O)C(=O)CO, C6H10O3**

19
CC(C)C(=O)C(=O)CO
O -1.37 -0.11 -1.12
H 1.72 2.34 0.50
C 0.06 -1.43 0.20
C 1.33 1.47 -0.03
H -1.11 2.54 -0.79
H -0.68 3.18 0.80
H -1.35 -2.76 -0.68
C -1.03 2.30 0.27
H -2.03 2.06 0.63
H 1.30 1.71 -1.09
C -0.08 1.14 0.48
O 0.77 -1.52 1.18
H 0.06 -2.43 -1.67
H 0.84 -3.51 0.65
C -0.26 -2.64 -0.64
C -0.55 -0.10 -0.23
O 0.36 -3.79 -0.14
H 2.02 0.65 0.13
H 0.00 0.89 1.54

Frequencies (harmonic, cm-1): 37, 61, 109, 145, 201, 207, 243, 289, 299, 342, 350, 404, 443, 520, 681, 712, 812, 871, 934, 953, 981, 995, 1112, 1132, 1146, 1198, 1236, 1245, 1319, 1327, 1390, 1410, 1425, 1458, 1482, 1495, 1497, 1512, 1520, 1759, 1766, 3030, 3042, 3049, 3063, 3064, 3121, 3129, 3132, 3134, 3746
Zero-point energy: 98.0 kcal/mol
Entropy at 298.15 K (vibrations below 60 cm^-1 counted as 60): 419.1 J/(mol K)
Rotational constants (GHz): 3.293, 0.944, 0.815

**CC(C)C(=O)C(=O)Cc1ccccc1, C12H14O2**

28
CC(C)C(=O)C(=O)Cc1ccccc1
C 0.58 1.04 1.66
C -1.17 1.04 -1.92
H 2.68 0.77 1.31
C 1.82 0.13 1.53
H 2.93 -1.32 2.68
H -3.38 -1.50 -0.03
C 1.61 -0.75 0.33
O 1.42 -1.94 0.37
H -0.55 1.75 -2.44
H -0.31 0.44 1.83
H 0.97 -0.17 -3.05
H 1.20 -1.34 2.98
C 1.65 -0.06 -1.05
C -3.24 0.50 -0.80
H -2.80 2.41 -1.67
H -1.12 -2.15 -0.79
C -2.77 -0.79 -0.56
H 0.71 1.71 2.51
C -2.44 1.41 -1.48
C -1.50 -1.16 -0.99
C -0.69 -0.25 -1.68
H -4.23 0.78 -0.46
C 2.05 -0.69 2.78
H 0.43 1.64 0.77
H 2.19 -0.03 3.64
C 0.71 -0.61 -2.09
H 0.83 -1.70 -2.13
O 2.39 0.88 -1.23

Frequencies (harmonic, cm-1): 28, 31, 45, 68, 84, 161, 178, 206, 221, 258, 281, 304, 365, 394, 410, 433, 484, 540, 573, 601, 628, 710, 719, 757, 779, 850, 862, 884, 924, 936, 944, 981, 991, 1007, 1009, 1019, 1050, 1100, 1106, 1145, 1159, 1175, 1201, 1205, 1219, 1280, 1294, 1325, 1334, 1365, 1385, 1409, 1425, 1470, 1489, 1491, 1496, 1510, 1515, 1532, 1633, 1651, 1757, 1764, 3037, 3046, 3058, 3078, 3115, 3124, 3126, 3129, 3143, 3173, 3181, 3189, 3198, 3208
Zero-point energy: 145.8 kcal/mol
Entropy at 298.15 K (vibrations below 60 cm^-1 counted as 60): 492.5 J/(mol K)
Rotational constants (GHz): 1.070, 0.498, 0.450

**CC(C)C(=O)C(=O)O, C5H8O3**

16
CC(C)C(=O)C(=O)O
H 1.02 -1.12 -0.02
C 1.24 0.98 0.35
O -2.35 -0.75 2.02
O -0.18 -1.20 2.31
H 1.24 0.87 1.43
H -2.85 -0.40 1.26
H 1.56 -0.03 -2.20
C -1.08 -0.79 1.63
H 0.75 1.92 0.09
C 0.52 -0.20 -0.33
H 0.03 0.85 -2.15
O -1.87 0.08 -0.41
C 0.54 -0.06 -1.85
H 0.03 -0.90 -2.32
H 2.27 1.02 0.01
C -0.88 -0.27 0.19

Frequencies (harmonic, cm-1): 65, 83, 182, 210, 215, 258, 306, 355, 417, 494, 543, 668, 724, 764, 817, 898, 940, 984, 1058, 1115, 1148, 1207, 1237, 1321, 1379, 1402, 1426, 1427, 1496, 1498, 1511, 1522, 1759, 1840, 3043, 3049, 3063, 3123, 3130, 3131, 3140, 3657
Zero-point energy: 80.9 kcal/mol
Entropy at 298.15 K (vibrations below 60 cm^-1 counted as 60): 381.3 J/(mol K)
Rotational constants (GHz): 3.378, 1.536, 1.204